Reaction enthalpies from bond strengths, computed (isolated molecules, 298.15 K, bond dissociation enthalpies in kcal/mol, ±0.6 kcal/mol)

CCC(N)C(=O)OCOC + chloromethane, CCl -> COCOC(C)=O + CCC(N)Cl
Broken: C-C in CCC(N)C(=O)OCOC 86.0, C-Cl in chloromethane, CCl 83.6
Formed: C-C in COCOC(C)=O 92.7, C-Cl in CCC(N)Cl 83.9
ΔH = 169.6 - 176.6 = -7.0 kcal/mol

C[Si](C)(C)Cc1cccc(Oc2ccccc2)c1 + ammonia, N -> C[Si](C)(C)CN + phenoxybenzene, c1ccc(Oc2ccccc2)cc1
Broken: C-C in C[Si](C)(C)Cc1cccc(Oc2ccccc2)c1 103.3, N-H in ammonia, N 107.2
Formed: C-N in C[Si](C)(C)CN 80.1, C-H in phenoxybenzene, c1ccc(Oc2ccccc2)cc1 112.5
ΔH = 210.5 - 192.6 = 17.9 kcal/mol

C#Cc1cc2ccc(CO)cc2o1 + hydrogen peroxide, OO -> OCO + C#Cc1cc2ccc(O)cc2o1
Broken: C-C in C#Cc1cc2ccc(CO)cc2o1 99.5, O-O in hydrogen peroxide, OO 50.1
Formed: C-O in OCO 98.7, C-O in C#Cc1cc2ccc(O)cc2o1 111.2
ΔH = 149.6 - 209.9 = -60.3 kcal/mol

C=NC(=O)Cc1ccncc1 + chloromethane, CCl -> C=NC(C)=O + ClCc1ccncc1
Broken: C-C in C=NC(=O)Cc1ccncc1 58.4, C-Cl in chloromethane, CCl 83.6
Formed: C-C in C=NC(C)=O 71.0, C-Cl in ClCc1ccncc1 71.5
ΔH = 142.0 - 142.5 = -0.5 kcal/mol

CC(=O)Oc1ccc2cc([N+](=O)[O-])oc2c1 + ammonia, N -> N[N+](=O)[O-] + CC(=O)Oc1ccc2ccoc2c1
Broken: N-C in CC(=O)Oc1ccc2cc([N+](=O)[O-])oc2c1 74.7, N-H in ammonia, N 107.2
Formed: N-N in N[N+](=O)[O-] 51.5, C-H in CC(=O)Oc1ccc2ccoc2c1 119.7
ΔH = 181.9 - 171.2 = 10.7 kcal/mol